Calculated positions (Å) and forces (eV/Å, ±0.009), a distorted molecule. Atoms in the order of the SMILES, hydrogens last

**C=C[C@H](CC=O)Cc1ccco1**

Energy above the relaxed shape: 2.544 eV

atom  x (Å)   y (Å)   z (Å)   Fx (eV/Å)  Fy (eV/Å)  Fz (eV/Å)
C1    -2.451  -2.396  -0.065  2.288      1.583      4.464
C2    -1.435  -1.526  0.267   -1.364     -1.343     -1.763
C3    -0.534  -0.922  -0.794  -2.245     0.978      -0.298
C4    0.858   -1.387  -0.606  1.082      9.281      2.314
C5    1.818   -0.758  -1.574  3.359      -3.394     1.301
O6    1.585   -0.297  -2.629  -1.013     1.602      -1.942
C7    -0.757  0.668   -0.798  2.146      0.378      -2.743
C8    -0.019  1.425   0.248   -8.021     -5.872     0.323
C9    0.969   2.143   0.358   8.904      6.479      -4.771
C10   1.213   2.533   1.646   -0.871     -0.215     4.530
C11   0.217   1.864   2.379   2.518      2.354      -1.396
O12   -0.553  1.255   1.523   -1.751     -2.062     -0.823
H13   -2.495  -2.687  -1.037  -0.737     -0.961     -2.549
H14   -2.951  -2.906  0.789   -0.015     0.428      -1.184
H15   -1.235  -1.246  1.279   0.004      0.129      0.523
H16   -0.842  -1.277  -1.801  -0.205     0.241      0.548
H17   0.923   -2.339  -0.544  0.826      -6.424     0.365
H18   1.253   -0.866  0.405   -0.754     -1.554     -1.635
H19   2.972   -1.026  -1.344  -1.910     0.796      0.089
H20   -0.300  1.076   -1.838  -1.243     -0.931     2.262
H21   -1.815  0.928   -0.761  0.061      -0.302     -0.064
H22   1.551   2.548   -0.571  -1.017     -0.986     1.921
H23   1.897   3.215   2.130   0.229      -0.162     -0.563
H24   -0.063  1.867   3.387   -0.271     -0.046     1.094

Bond to hydrogen, length, relaxed length, force on H away from its neighbour:
C1–H13 1.016 1.083 2.747
C1–H14 1.113 1.080 -1.098
C2–H15 1.069 1.084 0.530
C3–H16 1.111 1.092 -0.517
C4–H17 0.956 1.096 6.475
C4–H18 1.204 1.094 -2.293
C5–H19 1.207 1.105 -1.986
C7–H20 1.207 1.088 -2.734
C7–H21 1.090 1.091 -0.133
C9–H22 1.169 1.076 -2.375
C10–H23 1.080 1.075 -0.209
C11–H24 1.046 1.074 1.126